Calculated acidities (gas phase, 298.15 K, from a machine-learned potential, ±0.5 kcal/mol)

**COc1ccc(C(NOC(C)=O)C(=O)O)cc1**

ion formed	atom	deprotonation enthalpy (kcal/mol)
COc1ccc(C(NOC(C)=O)C(=O)[O-])cc1	O	329.2
[CH2-]C(=O)ONC(C(=O)O)c1ccc(OC)cc1	C	350.5

**CC(=O)N1CCOC(C)C1**

ion formed	atom	deprotonation enthalpy (kcal/mol)
[CH2-]C(=O)N1CCOC(C)C1	C	372.1

**CS(=O)(=O)C1COC(C2CC2)C1**

ion formed	atom	deprotonation enthalpy (kcal/mol)
[CH2-]S(=O)(=O)C1COC(C2CC2)C1	C	362.2
CS(=O)(=O)[C-]1COC(C2CC2)C1	C	363.7

**O=[N+]([O-])NC(=S)NC1CC1**

ion formed	atom	deprotonation enthalpy (kcal/mol)
O=[N+]([O-])[N-]C(=S)NC1CC1	N	325.2
O=[N+]([O-])NC(=S)[N-]C1CC1	N	332.8

**CN(C)CNC(=O)OCCN**

ion formed	atom	deprotonation enthalpy (kcal/mol)
CN(C)C[N-]C(=O)OCCN	N	354.6
CN(C)CNC(=O)OCC[NH-]	N	391.8

**NC(=O)c1ccnc(C(F)(F)F)n1**

ion formed	atom	deprotonation enthalpy (kcal/mol)
[NH-]C(=O)c1ccnc(C(F)(F)F)n1	N	349.1

**COC(=O)N1CC(C(C)=O)CC1=O**

ion formed	atom	deprotonation enthalpy (kcal/mol)
[CH2-]C(=O)C1CC(=O)N(C(=O)OC)C1	C	352.3
COC(=O)N1CC(C(C)=O)[CH-]C1=O	C	353.1
COC(=O)N1C[C-](C(C)=O)CC1=O	C	353.5